Vibrations of Fc1ccc(CBC2CC2)cc1, C10H12BF (calculated, gas phase, harmonic)

Harmonic vibrations (cm^-1): 22, 32, 47, 92, 148, 203, 301, 318, 355, 412, 421, 426, 467, 528, 645, 722, 729, 757, 798, 803, 828, 836, 847, 859, 887, 910, 924, 954, 974, 1005, 1034, 1053, 1081, 1085, 1121, 1135, 1140, 1175, 1183, 1212, 1214, 1219, 1231, 1263, 1317, 1334, 1407, 1447, 1477, 1480, 1510, 1546, 1640, 1655, 2571, 3056, 3113, 3150, 3152, 3159, 3182, 3182, 3214, 3215, 3237, 3250
Zero-point energy: 122.5 kcal/mol
Entropy at 298.15 K (vibrations below 60 cm^-1 counted as 60): 443.2 J/(mol K)
Rotational constants (GHz): 1.975, 0.439, 0.411